Conformers, calculated (isolated molecules, atoms numbered as in the SMILES, hydrogens last, from a machine-learned potential, ±0.004 eV)

**CC(C)C(F)(F)[C@H](N)[C@@]12CCC[C@]1(F)O2**

{"conformer": "1", "shape": "C1-C2-C4-F5 -64°; C2-C4-C7-N8 178°; C4-C7-N8-H24 -46°; C4-C7-C9-C10 69°", "energy_above_the_lowest_ev": 0.000}
{"conformer": "2", "shape": "C1-C2-C4-F5 -57°; C2-C4-C7-N8 -62°; C4-C7-N8-H24 175°; C4-C7-C9-C10 53°", "energy_above_the_lowest_ev": 0.062}
{"conformer": "3", "shape": "C1-C2-C4-F5 -177°; C2-C4-C7-N8 -46°; C4-C7-N8-H24 -178°; C4-C7-C9-C10 -64°", "energy_above_the_lowest_ev": 0.067}
{"conformer": "4", "shape": "C1-C2-C4-F5 34°; C2-C4-C7-N8 -180°; C4-C7-N8-H24 -49°; C4-C7-C9-C10 70°", "energy_above_the_lowest_ev": 0.118}
{"conformer": "5", "shape": "C1-C2-C4-F5 -58°; C2-C4-C7-N8 -65°; C4-C7-N8-H24 -42°; C4-C7-C9-C10 63°", "energy_above_the_lowest_ev": 0.137}

**CC(C)C(F)(F)c1cc(N)cc2scnc12**

{"conformer": "1", "shape": "C1-C2-C4-F5 58°; C2-C4-C7-C8 -117°; C8-C9-N10-H25 -158°", "energy_above_the_lowest_ev": 0.000}
{"conformer": "2", "shape": "C1-C2-C4-F5 61°; C2-C4-C7-C8 -94°; C8-C9-N10-H25 -157°", "energy_above_the_lowest_ev": 0.080}
{"conformer": "3", "shape": "C1-C2-C4-F5 60°; C2-C4-C7-C8 94°; C8-C9-N10-H25 -26°", "energy_above_the_lowest_ev": 0.089}
{"conformer": "4", "shape": "C1-C2-C4-F5 -178°; C2-C4-C7-C8 -90°; C8-C9-N10-H25 -28°", "energy_above_the_lowest_ev": 0.097}
{"conformer": "5", "shape": "C1-C2-C4-F5 176°; C2-C4-C7-C8 90°; C8-C9-N10-H25 -27°", "energy_above_the_lowest_ev": 0.105}

**CC(C)C(F)(F)c1cnn[nH]1**

{"conformer": "1", "shape": "C1-C2-C4-F5 177°; C2-C4-C7-C8 -76°", "energy_above_the_lowest_ev": 0.000}
{"conformer": "2", "shape": "C1-C2-C4-F5 61°; C2-C4-C7-C8 60°", "energy_above_the_lowest_ev": 0.006}
{"conformer": "3", "shape": "C1-C2-C4-F5 173°; C2-C4-C7-C8 0°", "energy_above_the_lowest_ev": 0.063}

**CC(C)C(F)(F)c1nccc(C(=O)OC2CCC2)n1**

{"conformer": "1", "shape": "C1-C2-C4-F5 -65°; C2-C4-C7-N8 -120°; C10-C11-C12-O13 3°; C11-C12-O14-C15 179°; C12-O14-C15-C16 -177°", "energy_above_the_lowest_ev": 0.000}
{"conformer": "2", "shape": "C1-C2-C4-F5 64°; C2-C4-C7-N8 139°; C10-C11-C12-O13 2°; C11-C12-O14-C15 -180°; C12-O14-C15-C16 76°", "energy_above_the_lowest_ev": 0.002}
{"conformer": "3", "shape": "C1-C2-C4-F5 -59°; C2-C4-C7-N8 -56°; C10-C11-C12-O13 4°; C11-C12-O14-C15 180°; C12-O14-C15-C16 77°", "energy_above_the_lowest_ev": 0.005}
{"conformer": "4", "shape": "C1-C2-C4-F5 57°; C2-C4-C7-N8 -64°; C10-C11-C12-O13 -1°; C11-C12-O14-C15 -178°; C12-O14-C15-C16 75°", "energy_above_the_lowest_ev": 0.006}
{"conformer": "5", "shape": "C1-C2-C4-F5 174°; C2-C4-C7-N8 -94°; C10-C11-C12-O13 -4°; C11-C12-O14-C15 -179°; C12-O14-C15-C16 75°", "energy_above_the_lowest_ev": 0.030}

**CC(C)C(F)(F)c1nncs1**

{"conformer": "1", "shape": "C1-C2-C4-F5 -60°; C2-C4-C7-N8 35°", "energy_above_the_lowest_ev": 0.000}
{"conformer": "2", "shape": "C1-C2-C4-F5 -180°; C2-C4-C7-N8 -64°", "energy_above_the_lowest_ev": 0.040}
{"conformer": "3", "shape": "C1-C2-C4-F5 174°; C2-C4-C7-N8 -1°", "energy_above_the_lowest_ev": 0.040}
{"conformer": "4", "shape": "C1-C2-C4-F5 -63°; C2-C4-C7-N8 -85°", "energy_above_the_lowest_ev": 0.078}

**CC(C)C(F)(F)c1nnn(C(N)=O)n1**

{"conformer": "1", "shape": "C1-C2-C4-F5 -63°; C2-C4-C7-N8 46°; N9-N10-C11-N12 179°; N10-C11-N12-H22 -1°", "energy_above_the_lowest_ev": 0.000}
{"conformer": "2", "shape": "C1-C2-C4-F5 -60°; C2-C4-C7-N8 -150°; N9-N10-C11-N12 -1°; N10-C11-N12-H22 0°", "energy_above_the_lowest_ev": 0.022}
{"conformer": "3", "shape": "C1-C2-C4-F5 178°; C2-C4-C7-N8 -76°; N9-N10-C11-N12 -179°; N10-C11-N12-H22 178°", "energy_above_the_lowest_ev": 0.028}
{"conformer": "4", "shape": "C1-C2-C4-F5 59°; C2-C4-C7-N8 -86°; N9-N10-C11-N12 0°; N10-C11-N12-H22 -178°", "energy_above_the_lowest_ev": 0.032}
{"conformer": "5", "shape": "C1-C2-C4-F5 -64°; C2-C4-C7-N8 -97°; N9-N10-C11-N12 -179°; N10-C11-N12-H22 3°", "energy_above_the_lowest_ev": 0.048}